# Enthalpies of homolysis (computed, gas phase, 298.15 K, ±0.5 kcal/mol)

## NCc1cccc(OCC2CC2)c1

bond	radicals formed	enthalpy of homolysis (kcal/mol)
C-H	NCc1[c]ccc(OCC2CC2)c1 + [H]	113.5
C-H	NCc1cc[c]c(OCC2CC2)c1 + [H]	113.0
C-H	NCc1[c]c(OCC2CC2)ccc1 + [H]	112.5
C-H	NCc1c[c]cc(OCC2CC2)c1 + [H]	112.4
C-H	NCc1cccc(OCC2[CH]C2)c1 + [H]	109.3
C-H	NCc1cccc(OC[C]2CC2)c1 + [H]	107.7
C-O	NCc1c[c]ccc1 + [O]CC1CC1	101.6
N-H	[NH]Cc1cccc(OCC2CC2)c1 + [H]	100.7
C-C	[CH2]Oc1cccc(CN)c1 + [CH]1CC1	97.1
C-C	[CH2]N + [c]1cccc(OCC2CC2)c1	95.2
C-H	NCc1cccc(O[CH]C2CC2)c1 + [H]	94.8
C-H	N[CH]c1cccc(OCC2CC2)c1 + [H]	80.5
C-N	[NH2] + [CH2]c1cccc(OCC2CC2)c1	73.8
C-O	NCc1cccc([O])c1 + [CH2]C1CC1	64.1

## NCc1cccc(OCC=O)c1

bond	radicals formed	enthalpy of homolysis (kcal/mol)
C-H	NCc1[c]ccc(OCC=O)c1 + [H]	113.5
C-H	NCc1cc[c]c(OCC=O)c1 + [H]	113.0
C-H	NCc1c[c]cc(OCC=O)c1 + [H]	112.6
C-H	NCc1[c]c(OCC=O)ccc1 + [H]	112.0
C-O	NCc1c[c]ccc1 + [O]CC=O	101.4
N-H	[NH]Cc1cccc(OCC=O)c1 + [H]	100.7
C-C	[CH2]N + O=CCOc1c[c]ccc1	95.2
C-H	NCc1cccc(OC[C]=O)c1 + [H]	89.1
C-H	NCc1cccc(O[CH]C=O)c1 + [H]	84.4
C-H	N[CH]c1cccc(OCC=O)c1 + [H]	79.8
C-C	[CH2]Oc1cccc(CN)c1 + [CH]=O	78.8
C-N	[NH2] + [CH2]c1cccc(OCC=O)c1	72.9
C-O	NCc1cccc([O])c1 + [CH2]C=O	56.7

## NCc1cccc(OCF)c1

bond	radicals formed	enthalpy of homolysis (kcal/mol)
C-F	[CH2]Oc1cccc(CN)c1 + [F]	115.2
C-H	NCc1cc[c]c(OCF)c1 + [H]	113.7
C-H	NCc1[c]ccc(OCF)c1 + [H]	113.5
C-H	NCc1[c]c(OCF)ccc1 + [H]	113.1
C-H	NCc1c[c]cc(OCF)c1 + [H]	112.6
N-H	[NH]Cc1cccc(OCF)c1 + [H]	100.6
C-H	NCc1cccc(O[CH]F)c1 + [H]	100.0
C-O	NCc1c[c]ccc1 + [O]CF	98.5
C-C	[CH2]N + FCOc1c[c]ccc1	95.3
C-H	N[CH]c1cccc(OCF)c1 + [H]	79.7
C-N	[NH2] + [CH2]c1cccc(OCF)c1	73.1
C-O	NCc1cccc([O])c1 + [CH2]F	73.0

## Nc1cccc(OCBr)c1

bond	radicals formed	enthalpy of homolysis (kcal/mol)
C-H	Nc1[c]ccc(OCBr)c1 + [H]	114.2
C-H	Nc1cc[c]c(OCBr)c1 + [H]	113.8
C-H	Nc1[c]c(OCBr)ccc1 + [H]	113.4
C-H	Nc1c[c]cc(OCBr)c1 + [H]	112.7
C-N	[NH2] + BrCOc1c[c]ccc1	104.5
C-O	Nc1c[c]ccc1 + [O]CBr	100.3
C-H	Nc1cccc(O[CH]Br)c1 + [H]	97.1
N-H	[NH]c1cccc(OCBr)c1 + [H]	91.3
C-Br	[CH2]Oc1cccc(N)c1 + [Br]	68.4
C-O	Nc1cccc([O])c1 + [CH2]Br	65.8

## Nc1cccc(OCC(=O)O)c1

bond	radicals formed	enthalpy of homolysis (kcal/mol)
C-H	Nc1[c]ccc(OCC(=O)O)c1 + [H]	114.4
C-H	Nc1[c]c(OCC(=O)O)ccc1 + [H]	113.6
C-H	Nc1cc[c]c(OCC(=O)O)c1 + [H]	113.5
C-H	Nc1c[c]cc(OCC(=O)O)c1 + [H]	112.6
O-H	Nc1cccc(OCC([O])=O)c1 + [H]	110.4
C-O	Nc1cccc(OC[C]=O)c1 + [OH]	108.7
C-N	[NH2] + O=C(O)COc1c[c]ccc1	104.5
C-O	Nc1c[c]ccc1 + [O]CC(=O)O	101.8
N-H	[NH]c1cccc(OCC(=O)O)c1 + [H]	90.7
C-H	Nc1cccc(O[CH]C(=O)O)c1 + [H]	88.3
C-C	[CH2]Oc1cccc(N)c1 + O=[C]O	87.1
C-O	Nc1cccc([O])c1 + [CH2]C(=O)O	58.8

## Nc1cccc(OCCO)c1

bond	radicals formed	enthalpy of homolysis (kcal/mol)
C-H	Nc1[c]ccc(OCCO)c1 + [H]	114.2
C-H	Nc1cc[c]c(OCCO)c1 + [H]	113.7
C-H	Nc1[c]c(OCCO)ccc1 + [H]	113.6
C-H	Nc1c[c]cc(OCCO)c1 + [H]	112.4
O-H	Nc1cccc(OCC[O])c1 + [H]	107.0
C-N	[NH2] + OCCOc1c[c]ccc1	104.2
C-O	Nc1c[c]ccc1 + [O]CCO	102.2
C-H	Nc1cccc(O[CH]CO)c1 + [H]	97.1
C-O	[CH2]COc1cccc(N)c1 + [OH]	96.1
C-H	Nc1cccc(OC[CH]O)c1 + [H]	95.7
N-H	[NH]c1cccc(OCCO)c1 + [H]	91.0
C-C	[CH2]Oc1cccc(N)c1 + [CH2]O	86.2
C-O	Nc1cccc([O])c1 + [CH2]CO	67.9